Bonds broken and formed, computed (gas phase, 298.15 K, bond dissociation enthalpies in kJ/mol, machine-learned potential, ±2 kJ/mol)

CN(C)C1CCC(=O)C(C(=O)O)C1 + hydrogen chloride, Cl -> CN(C)C1CCC(=O)C(Cl)C1 + formic acid, O=CO; broken C-C in CN(C)C1CCC(=O)C(C(=O)O)C1 354.1, Cl-H in hydrogen chloride, Cl 431.1; formed C-Cl in CN(C)C1CCC(=O)C(Cl)C1 314.6, C-H in formic acid, O=CO 411.6; ΔH 785.2 - 726.2 = 59.0 kJ/mol